Calculated positions (Å), relaxed molecules. Atoms in no particular order

atom x y z
C1 1.784 2.142 -2.128
C2 -0.425 1.941 -1.953
H3 1.422 0.188 2.809
C4 0.639 2.847 -2.273
H5 1.105 -1.380 4.600
O6 1.517 0.867 -1.737
Si7 0.504 -0.824 3.373
C8 -0.350 -0.536 -1.176
H9 2.823 2.382 -2.263
H10 0.557 3.877 -2.571
H11 -0.754 -0.135 3.732
H12 -0.431 -2.895 0.278
H13 -0.440 0.147 0.919
C14 -0.276 -2.031 0.920
C15 0.192 -2.202 2.165
H16 0.398 -3.220 2.479
H17 -1.482 2.143 -1.969
C18 0.160 0.758 -1.634
H19 -2.292 -1.548 -0.886
C20 -1.749 -0.641 -0.668
C21 -0.607 -0.734 0.313
H22 -2.346 0.258 -0.642
H23 0.051 -1.401 -1.688

Bonds of each atom but hydrogen, with their lengths:
C1: C4 1.352, O6 1.360, H9 1.075
C2: C4 1.434, H17 1.076, C18 1.358
C4: C1 1.352, C2 1.434, H10 1.075
O6: C1 1.360, C18 1.365
Si7: H3 1.478, H5 1.475, H11 1.479, C15 1.859
C8: C18 1.464, C20 1.492, C21 1.524, H23 1.082
C14: H12 1.088, C15 1.341, C21 1.470
C15: Si7 1.859, C14 1.341, H16 1.085
C18: C2 1.358, O6 1.365, C8 1.464
C20: C8 1.492, H19 1.079, C21 1.508, H22 1.079
C21: C8 1.524, H13 1.082, C14 1.470, C20 1.508

Double bond: C14=C15
Aromatic bonds: C1:C4, C1:O6, C2:C4, C2:C18, O6:C18

SMILES: [SiH3]/C=C\[C@@H]1C[C@H]1c1ccco1

Atoms in the order of the SMILES: Si7, C15, C14, C21, C20, C8, C18, C2, C4, C1, O6

atom x y z
C1 -1.223 0.310 1.747
Si2 1.392 -1.894 -2.197
Si3 2.641 -1.339 -0.309
H4 -0.047 -1.994 -1.885
C5 -2.028 0.798 0.719
C6 -3.515 0.929 0.895
C7 0.776 0.603 0.410
H8 1.847 -3.187 -2.754
H9 -3.898 0.160 1.564
H10 0.756 -0.177 2.409
C11 -1.407 1.186 -0.467
H12 1.579 -0.854 -3.232
H13 -2.009 1.566 -1.283
H14 2.303 -2.258 0.803
H15 4.085 -1.488 -0.603
C16 0.154 0.211 1.596
C17 2.257 0.431 0.220
H18 -1.679 0.000 2.678
C19 -0.029 1.092 -0.620
H20 -4.033 0.843 -0.058
H21 2.797 0.652 1.142
H22 -3.772 1.898 1.325
H23 0.428 1.399 -1.553
H24 2.626 1.113 -0.547

Bonds of each atom but hydrogen, with their lengths:
C1: C5 1.394, C16 1.389, H18 1.082
Si2: Si3 2.331, H4 1.476, H8 1.480, H12 1.479
Si3: Si2 2.331, H14 1.482, H15 1.481, C17 1.887
C5: C1 1.394, C6 1.503, C11 1.394
C6: C5 1.503, H9 1.089, H20 1.088, H22 1.091
C7: C16 1.395, C17 1.503, C19 1.396
C11: C5 1.394, H13 1.083, C19 1.390
C16: C1 1.389, C7 1.395, H10 1.083
C17: Si3 1.887, C7 1.503, H21 1.091, H24 1.091
C19: C7 1.396, C11 1.390, H23 1.083

Aromatic bonds: C1:C5, C1:C16, C5:C11, C7:C16, C7:C19, C11:C19

SMILES: Cc1ccc(C[SiH2][SiH3])cc1

Atoms in the order of the SMILES: C6, C5, C1, C16, C7, C17, Si3, Si2, C19, C11

atom x y z
H1 -1.539 -1.398 -1.850
H2 0.676 -1.292 0.082
H3 0.977 -2.075 2.406
N4 -0.647 0.409 -1.550
H5 -2.643 -0.149 -1.279
C6 0.288 0.141 -2.492
C7 -1.451 -1.022 0.269
C8 -2.538 -1.118 1.134
C9 -0.003 -1.805 2.043
C10 2.166 1.508 -0.470
C11 1.369 1.196 -2.652
H12 2.995 2.114 1.382
C13 2.248 2.463 0.680
H14 -3.526 -0.848 0.784
O15 2.594 0.385 -0.485
C16 -2.375 -1.557 2.444
H17 1.279 2.496 1.178
H18 -3.217 -1.630 3.116
O19 0.285 -0.842 -3.208
H20 2.480 3.465 0.331
Cl21 -0.884 -2.433 4.517
H22 1.114 1.846 -3.486
C23 -1.104 -1.895 2.885
C24 -0.183 -1.369 0.737
O25 1.502 2.058 -1.517
C26 -1.643 -0.565 -1.156
H27 -0.523 1.233 -0.990
H28 2.301 0.678 -2.853

Bonds of each atom but hydrogen, with their lengths:
N4: C6 1.354, C26 1.448, H27 1.004
C6: N4 1.354, C11 1.519, O19 1.216
C7: C8 1.392, C24 1.395, C26 1.509
C8: C7 1.392, H14 1.082, C16 1.391
C9: H3 1.079, C23 1.389, C24 1.389
C10: C13 1.497, O15 1.202, O25 1.356
C11: C6 1.519, H22 1.088, O25 1.431, H28 1.085
C13: C10 1.497, H12 1.083, H17 1.090, H20 1.086
O15: C10 1.202
C16: C8 1.391, H18 1.080, C23 1.387
O19: C6 1.216
Cl21: C23 1.732
C23: C9 1.389, C16 1.387, Cl21 1.732
C24: H2 1.083, C7 1.395, C9 1.389
O25: C10 1.356, C11 1.431
C26: H1 1.089, N4 1.448, H5 1.090, C7 1.509

Double bonds: C6=O19, C10=O15
Aromatic bonds: C7:C8, C7:C24, C8:C16, C9:C23, C9:C24, C16:C23

SMILES: CC(=O)OCC(=O)NCc1ccc(Cl)cc1

Atoms in the order of the SMILES: C13, C10, O15, O25, C11, C6, O19, N4, C26, C7, C8, C16, C23, Cl21, C9, C24

atom x y z
H1 0.984 0.574 0.608
H2 -2.084 -0.147 3.274
C3 2.166 -0.567 -0.764
H4 2.157 -0.869 -1.813
H5 -2.159 -1.243 -0.038
H6 2.168 -1.470 -0.154
H7 3.094 -0.025 -0.579
C8 -1.253 -0.701 0.206
H9 -0.503 -0.794 -1.712
C10 0.956 0.309 -0.449
C11 -2.323 -0.429 2.253
H12 0.161 2.244 -1.028
H13 1.925 2.138 -1.096
H14 -3.082 0.248 1.858
C15 -0.317 -0.438 -0.706
H16 0.944 1.364 -2.342
C17 0.998 1.593 -1.275
O18 -1.122 -0.332 1.512
H19 -2.709 -1.450 2.242

Bonds of each atom but hydrogen, with their lengths:
C3: H4 1.092, H6 1.090, H7 1.090, C10 1.527
C8: H5 1.084, C15 1.333, O18 1.363
C10: H1 1.090, C3 1.527, C15 1.498, C17 1.527
C11: H2 1.086, H14 1.091, O18 1.415, H19 1.092
C15: C8 1.333, H9 1.083, C10 1.498
C17: C10 1.527, H12 1.089, H13 1.090, H16 1.093
O18: C8 1.363, C11 1.415

Double bond: C8=C15

SMILES: CO/C=C\C(C)C

Atoms in the order of the SMILES: C11, O18, C8, C15, C10, C3, C17

atom x y z
H1 -0.970 0.672 1.820
H2 -1.958 0.202 0.430
C3 -1.020 0.665 0.735
C4 0.148 -0.082 0.168
H5 1.101 -0.574 1.966
F6 -0.926 -0.787 -1.792
H7 1.937 -1.164 0.423
F8 0.201 1.043 -1.888
C9 1.118 -0.639 0.888
H10 -1.030 1.693 0.377
F11 1.225 -0.850 -1.799
C12 0.175 -0.176 -1.328

Bonds of each atom but hydrogen, with their lengths:
C3: H1 1.086, H2 1.090, C4 1.498, H10 1.089
C4: C3 1.498, C9 1.330, C12 1.499
F6: C12 1.342
F8: C12 1.342
C9: C4 1.330, H5 1.080, H7 1.078
F11: C12 1.334
C12: C4 1.499, F6 1.342, F8 1.342, F11 1.334

Double bond: C4=C9

SMILES: C=C(C)C(F)(F)F

Atoms in the order of the SMILES: C9, C4, C3, C12, F6, F11, F8

atom x y z
H1 0.049 -2.506 2.026
C2 0.702 0.646 -1.828
C3 0.234 1.055 -0.583
H4 -0.638 -0.127 1.683
H5 3.125 2.410 0.608
H6 0.738 2.044 1.248
C7 2.869 1.479 -1.297
H8 -1.773 0.506 -1.053
O9 -2.642 -0.390 1.232
C10 2.434 1.912 -0.057
H11 -0.418 -3.740 0.833
H12 -2.789 -1.176 1.763
C13 -0.691 -2.786 1.276
C14 1.108 1.695 0.295
H15 0.115 -1.594 -0.262
C16 -0.852 -1.707 0.234
C17 -1.185 0.782 -0.170
F18 -1.898 -2.982 1.960
C19 2.029 0.851 -2.197
O20 -1.716 1.949 0.428
H21 -2.525 1.674 0.874
H22 0.026 0.168 -2.523
H23 2.408 0.543 -3.160
F24 4.152 1.683 -1.641
H25 -1.581 -2.016 -0.517
C26 -1.279 -0.374 0.826

Bonds of each atom but hydrogen, with their lengths:
C2: C3 1.392, C19 1.393, H22 1.081
C3: C2 1.392, C14 1.394, C17 1.503
C7: C10 1.384, C19 1.382, F24 1.344
O9: H12 0.960, C26 1.422
C10: H5 1.081, C7 1.384, C14 1.389
C13: H1 1.090, H11 1.087, C16 1.509, F18 1.401
C14: C3 1.394, H6 1.080, C10 1.389
C16: C13 1.509, H15 1.093, H25 1.091, C26 1.520
C17: C3 1.503, H8 1.096, O20 1.415, C26 1.529
F18: C13 1.401
C19: C2 1.393, C7 1.382, H23 1.080
O20: C17 1.415, H21 0.964
F24: C7 1.344
C26: H4 1.098, O9 1.422, C16 1.520, C17 1.529

Aromatic bonds: C2:C3, C2:C19, C3:C14, C7:C10, C7:C19, C10:C14

SMILES: O[C@@H](CCF)[C@@H](O)c1ccc(F)cc1

Atoms in the order of the SMILES: O9, C26, C16, C13, F18, C17, O20, C3, C2, C19, C7, F24, C10, C14